Isomers (calculated, isolated molecules, 298.15 K):

C5H9F3O4 (±0.5 kcal/mol)

isomer	ΔH relative to the lowest isomer listed (kcal/mol)
OCCOCOCOC(F)(F)F	0.0
COCOCOCOC(F)(F)F	3.8

C11H8N4S (±0.7 kcal/mol)

isomer	ΔH relative to the lowest isomer listed (kcal/mol)
CSc1ccc2ncc3ncncc3c2n1	0.0
C(=N\c1[nH]nc2ccccc12)/c1ccns1	30.6
C(#Cn1cnnc1)c1cccc2c1NCS2	69.0

C13H17N5O (±0.8 kcal/mol)

isomer	ΔH relative to the lowest isomer listed (kcal/mol)
CC(C)(C)c1c[nH]c(NNC(=O)c2cnccn2)c1	0.0
NN[C@@H](Oc1ccc2nnncc2c1)C1CCCC1	47.3
NN[C@H]1C[C@@H](Cc2cc(CO)cc3nnncc23)C1	64.2
C#Cn1nnc(C[C@@H]2C[C@@H]3[C@@H]4CCC[C@@H]4O[C@@H]3N2)n1	66.3

C7H8O2 (±0.19 kcal/mol)

isomer	ΔH relative to the lowest isomer listed (kcal/mol)
CC#C[C@@H](C=O)/C=C\O	0.0
CC#C[C@@H](C=O)/C=C/O	1.3

C5H7NO3 (±0.19 kcal/mol)

isomer	ΔH relative to the lowest isomer listed (kcal/mol)
C=C/C=C(\O)C[N+](=O)[O-]	0.0
C=C/C=C(/O)C[N+](=O)[O-]	1.9

C8H15NO2 (±0.2 kcal/mol)

isomer	ΔH relative to the lowest isomer listed (kcal/mol)
CC(=O)O[C@H]1CC[C@H](N)CC1	0.0
CC(=O)O[C@H]1CC[C@@H](N)CC1	0.2